Tautomeric equilibria, calculated (isolated molecules, 298.15 K, ±0.3 to 0.8 kcal/mol)

tautomer A: tautomer B | ΔH (A to B) (kcal/mol) | ΔG (A to B) (kcal/mol)
- C=CC(=CO)CC: C=CC(C=O)CC | -3.6 | -4.2
- CC=C(O)C=CCO: CCC(=O)C=CCO | -9.0 | -8.7
- c1nnc(CCCN2CCC3CCCCC3C2)[nH]1: c1n[nH]c(CCCN2CCC3CCCCC3C2)n1 | -7.5 | -7.1
- C1=NNC(=CCCN2CCC3CCCCC3C2)N1: c1n[nH]c(CCCN2CCC3CCCCC3C2)n1 | -32.5 | -32.0
- c1nc(CCCN2CCC3CCCCC3C2)n[nH]1: c1n[nH]c(CCCN2CCC3CCCCC3C2)n1 | -2.3 | -1.8
- C1=NC(=CCCN2CCC3CCCCC3C2)NN1: c1n[nH]c(CCCN2CCC3CCCCC3C2)n1 | -37.1 | -37.4
- CP(C)C(C=CO)CCO: CP(C)C(CC=O)CCO | -7.5 | -7.1
- N=C(O)c1cccc(C2CC2)n1: NC(=O)c1cccc(C2CC2)n1 | -11.5 | -12.1
- CN(C)C=C(O)Nc1cccc(C=O)c1: CN(C)CC(=O)Nc1cccc(C=O)c1 | -23.1 | -22.8
- CN(C)CC(O)=Nc1cccc(C=O)c1: CN(C)CC(=O)Nc1cccc(C=O)c1 | -13.2 | -13.2